Bonds broken and formed (calculated, gas phase, 298.15 K, bond dissociation enthalpies in kJ/mol, ±1.8 kJ/mol)

CC(C)CC=CCO + water, O -> 2-propanol, CC(C)O + CC=CCO: ΔH 39.3 kJ/mol
  broken: C-C in CC(C)CC=CCO 307.8, O-H in water, O 496.4
  formed: C-O in 2-propanol, CC(C)O 398.9, C-H in CC=CCO 366.0

aminomethylcyclopropane, NCC1CC1 + hydrogen, [H][H] -> methylcyclopropane, CC1CC1 + ammonia, N: ΔH -78.1 kJ/mol
  broken: C-N in aminomethylcyclopropane, NCC1CC1 347.3, H-H in hydrogen, [H][H] 435.4
  formed: C-H in methylcyclopropane, CC1CC1 412.2, N-H in ammonia, N 448.6